Calculated tautomers (gas phase, 298.15 K, from a machine-learned potential, ±2 kJ/mol)

tautomer A: tautomer B | ΔH (A to B) (kJ/mol) | ΔG (A to B) (kJ/mol) | B at equilibrium (%)
CC(=O)OC(C)C1CC1: C=C(O)OC(C)C1CC1 | 111 | 114 | <1
CCC(=O)OCc1ccccc1: CC=C(O)OCc1ccccc1 | 109 | 107 | <1
C=CC(OC(=O)Cc1ccc(OC)cc1)SC: C=CC(OC(O)=Cc1ccc(OC)cc1)SC | 102 | 100 | <1
CC(=O)CCC(C(=O)O)c1ccccc1: CC(O)=CCC(C(=O)O)c1ccccc1 | 33 | 37 | <1
CC(=O)CCC(C(=O)O)c1ccccc1: CC(O)=CCC(=C(O)O)c1ccccc1 | 134 | 139 | <1
CC(=O)CCC(C(=O)O)c1ccccc1: C=C(O)CCC(=C(O)O)c1ccccc1 | 143 | 144 | <1
CC(=O)CCC(C(=O)O)c1ccccc1: CC(=O)CCC(=C(O)O)c1ccccc1 | 93 | 92 | <1
O=C1CCCCC1c1ccccc1: OC1=CCCCC1c1ccccc1 | 36 | 37 | <1
O=C1CCCCC1c1ccccc1: OC1=C(c2ccccc2)CCCC1 | 23 | 23 | <1
O=C(CCO)c1cccc(S)c1: O=C(CCO)C1=CC=CC(=S)C1 | 101 | 101 | <1
O=C(CCO)c1cccc(S)c1: OCC=C(O)c1cccc(S)c1 | 45 | 45 | <1
O=C(CCO)c1cccc(S)c1: OCC=C(O)C1=CC=CC(=S)C1 | 135 | 136 | <1
CSc1cocc1C(N)=O: CSc1cocc1C(=N)O | 47 | 47 | <1
CC(=O)NCOCC=O: CC(O)=NCOCC=O | 60 | 57 | <1
CC(=O)NCOCC=O: CC(O)=NCOC=CO | 83 | 82 | <1
CC(=O)NCOCC=O: C=C(O)NCOCC=O | 108 | 104 | <1
CC(=O)NCOCC=O: C=C(O)NCOC=CO | 132 | 137 | <1